One bond to hydrogen stretched or pressed: calculated positions (Å) and forces (eV/Å, ±0.009); atoms in the order of the SMILES, hydrogens last

molecule,bond,relaxed length (Å),length (Å),"force on H, away from its neighbour (eV/Å)",energy above the relaxed shape (eV)
C=C[C@@H](S/C=C/C(=O)O)c1ccc(C)cc1,C1–H17,1.083,1.298,-4.152,0.549
C=C([C@@H]1CO1)[S@@](C)=O,C1–H10,1.081,0.995,3.892,0.155
O=S(=O)(O)O[C@@H]1CCC[C@H]1Cc1ccccc1,C6–H19,1.090,1.417,-4.423,0.983
CC(=O)C(=O)CP(C)C,C1–H12,1.089,1.415,-4.569,1.005
C[S@@](=O)[C@@H](COC(F)(F)F)C(=O)O,C1–H16,1.088,0.958,6.451,0.370
C=C[C@@H](C)C[C@@H](C=C)c1cccs1,C1–H14,1.081,0.950,6.736,0.386
C[C@@H](Br)CC[SiH3],C1–H8,1.091,1.310,-3.898,0.522

# C=C[C@@H](S/C=C/C(=O)O)c1ccc(C)cc1

atom x y z Fx Fy Fz
C1 -0.172 2.810 -1.128 2.458 1.571 2.236
C2 -0.480 1.521 -0.993 0.248 0.126 0.242
C3 0.129 0.639 0.049 -0.001 -0.049 0.003
S4 -1.134 0.090 1.267 -0.012 0.010 -0.002
C5 -1.675 1.614 1.877 0.010 0.036 -0.010
C6 -2.576 1.757 2.859 -0.014 -0.018 0.010
C7 -2.957 3.112 3.276 0.008 -0.027 -0.011
O8 -2.519 4.146 2.833 0.004 0.021 -0.005
O9 -3.892 3.084 4.252 -0.011 0.007 0.016
C10 0.746 -0.611 -0.525 -0.011 -0.010 -0.010
C11 2.107 -0.854 -0.370 0.005 -0.008 -0.002
C12 2.689 -1.994 -0.914 -0.024 0.003 0.006
C13 1.927 -2.921 -1.620 0.022 0.015 -0.015
C14 2.560 -4.137 -2.235 -0.007 -0.020 0.027
C15 0.562 -2.676 -1.765 -0.029 0.011 0.006
C16 -0.024 -1.538 -1.227 0.033 -0.026 -0.017
H17 0.694 3.381 -0.347 -2.771 -1.832 -2.491
H18 -0.629 3.420 -1.893 0.115 0.133 0.086
H19 -1.209 1.059 -1.648 -0.021 0.035 -0.041
H20 0.888 1.193 0.601 -0.018 0.018 -0.020
H21 -1.261 2.505 1.416 -0.002 -0.023 0.000
H22 -3.043 0.920 3.358 0.005 0.011 0.001
H23 -4.083 4.006 4.461 0.006 -0.007 -0.003
H24 2.716 -0.148 0.179 0.008 0.004 0.003
H25 3.749 -2.166 -0.782 0.015 -0.002 0.005
H26 1.890 -4.994 -2.186 0.011 0.009 0.000
H27 3.487 -4.397 -1.728 -0.010 0.002 -0.003
H28 2.793 -3.962 -3.285 0.002 0.005 -0.018
H29 -0.052 -3.387 -2.304 0.003 0.002 0.005
H30 -1.087 -1.377 -1.346 -0.023 0.003 0.001

# C=C([C@@H]1CO1)[S@@](C)=O

atom x y z Fx Fy Fz
C1 -0.448 -1.618 1.145 3.012 0.269 -2.255
C2 -0.307 -0.601 0.298 0.092 -0.055 -0.017
C3 -1.314 0.460 0.096 -0.031 -0.005 0.026
C4 -1.734 0.888 -1.242 -0.015 0.000 -0.017
O5 -0.854 1.698 -0.461 0.009 0.009 0.006
S6 1.151 -0.601 -0.758 -0.022 0.045 -0.012
C7 2.037 0.684 0.134 -0.023 0.004 -0.005
O8 1.869 -1.866 -0.485 0.013 -0.022 0.005
H9 0.307 -2.392 1.178 0.037 0.028 -0.042
H10 -1.245 -1.685 1.737 -3.115 -0.263 2.319
H11 -2.024 0.575 0.909 0.008 0.004 -0.023
H12 -2.729 1.292 -1.373 0.013 -0.006 0.000
H13 -1.278 0.427 -2.109 -0.003 0.003 0.008
H14 2.995 0.796 -0.366 0.012 0.001 -0.006
H15 1.465 1.607 0.090 0.011 -0.012 0.006
H16 2.177 0.340 1.156 0.002 0.000 0.004

# O=S(=O)(O)O[C@@H]1CCC[C@H]1Cc1ccccc1

atom x y z Fx Fy Fz
O1 0.265 -1.486 3.190 0.014 0.055 0.005
S2 0.203 -0.164 2.692 -0.138 -0.116 0.087
O3 0.610 0.954 3.454 0.023 0.011 -0.018
O4 -1.285 0.018 2.222 0.021 0.063 0.069
O5 1.000 -0.049 1.348 -0.219 -0.243 -0.281
C6 0.755 -1.054 0.317 -3.457 -0.872 0.285
C7 1.693 -2.256 0.455 -0.227 -0.117 0.073
C8 2.766 -2.043 -0.614 -0.020 0.086 -0.010
C9 1.978 -1.396 -1.751 -0.027 -0.026 0.018
C10 1.096 -0.379 -1.022 -0.261 -0.053 0.016
C11 -0.121 0.098 -1.811 -0.014 0.010 -0.058
C12 -1.047 0.977 -1.010 0.015 0.029 0.002
C13 -0.572 2.118 -0.356 -0.045 -0.036 -0.004
C14 -1.416 2.887 0.439 -0.025 -0.007 0.001
C15 -2.758 2.535 0.582 0.035 -0.007 0.002
C16 -3.245 1.413 -0.079 0.027 0.006 -0.006
C17 -2.392 0.643 -0.864 -0.005 -0.014 -0.009
H18 -1.419 0.918 1.878 -0.003 0.001 0.005
H19 -0.612 -1.417 0.402 4.264 1.138 -0.289
H20 2.070 -2.349 1.470 -0.008 0.017 0.012
H21 1.127 -3.163 0.233 0.036 0.022 0.000
H22 3.526 -1.347 -0.252 0.003 -0.001 0.001
H23 3.267 -2.964 -0.902 -0.009 -0.024 0.010
H24 2.602 -0.931 -2.513 -0.008 0.005 0.015
H25 1.352 -2.147 -2.242 -0.001 0.009 0.001
H26 1.721 0.481 -0.770 -0.004 0.007 0.032
H27 0.223 0.629 -2.703 0.004 0.018 0.009
H28 -0.680 -0.772 -2.164 0.023 -0.002 0.028
H29 0.470 2.393 -0.442 0.018 0.008 -0.006
H30 -1.026 3.755 0.951 0.003 0.013 0.003
H31 -3.412 3.128 1.205 -0.007 0.015 0.002
H32 -4.282 1.128 0.029 -0.019 -0.005 0.001
H33 -2.775 -0.242 -1.358 0.011 0.015 0.005

# CC(=O)C(=O)CP(C)C

atom x y z Fx Fy Fz
C1 0.764 0.193 -2.774 0.718 -3.275 -1.481
C2 1.243 0.220 -1.356 0.016 -0.400 -0.106
O3 2.050 1.012 -0.927 0.025 0.093 -0.056
C4 0.656 -0.855 -0.422 -0.081 -0.042 -0.020
O5 -0.105 -1.679 -0.891 0.021 0.029 0.062
C6 1.031 -0.786 1.017 0.019 -0.024 -0.009
P7 -0.218 0.140 2.052 -0.006 0.005 -0.004
C8 -0.579 1.597 0.989 -0.007 -0.015 -0.008
C9 -1.722 -0.852 1.717 -0.003 -0.019 0.003
H10 -0.317 0.327 -2.800 0.030 -0.291 -0.125
H11 1.259 0.979 -3.336 0.088 -0.210 -0.131
H12 1.024 -1.074 -3.347 -0.827 4.089 1.863
H13 1.075 -1.795 1.428 -0.004 0.022 -0.006
H14 1.989 -0.287 1.144 0.002 0.002 0.007
H15 0.324 2.187 0.846 0.012 0.009 -0.001
H16 -1.312 2.213 1.508 -0.009 0.004 0.007
H17 -0.991 1.327 0.015 0.004 0.000 0.000
H18 -1.896 -1.014 0.653 0.002 0.002 0.004
H19 -1.640 -1.820 2.209 0.001 0.014 -0.004
H20 -2.576 -0.326 2.145 0.001 0.004 0.004

# C[S@@](=O)[C@@H](COC(F)(F)F)C(=O)O

atom x y z Fx Fy Fz
C1 2.223 -1.586 0.338 -2.152 -3.724 -4.476
S2 0.431 -1.539 0.330 -0.072 -0.054 -0.063
O3 -0.014 -1.759 1.746 0.019 0.007 0.006
C4 0.251 0.257 0.076 -0.011 0.008 0.019
C5 -1.238 0.589 0.079 0.006 -0.011 -0.009
O6 -1.919 -0.122 -0.962 0.007 0.008 -0.003
C7 -2.136 0.572 -2.090 0.006 -0.011 0.012
F8 -2.938 1.620 -1.894 0.008 0.012 -0.004
F9 -2.699 -0.232 -2.967 0.001 0.000 -0.010
F10 -1.001 1.053 -2.619 -0.019 -0.006 0.006
C11 0.947 1.083 1.160 -0.028 -0.051 0.013
O12 1.534 2.091 0.883 0.030 0.061 -0.013
O13 0.818 0.642 2.408 0.014 -0.008 -0.004
H14 2.585 -1.282 -0.643 -0.044 -0.069 -0.024
H15 2.499 -2.619 0.533 -0.043 -0.025 -0.089
H16 2.567 -1.017 1.027 2.274 3.864 4.639
H17 0.697 0.509 -0.884 0.002 -0.007 -0.006
H18 -1.377 1.663 -0.032 0.007 0.001 0.001
H19 -1.698 0.263 1.008 -0.003 0.002 0.005
H20 0.421 -0.265 2.409 -0.005 0.002 0.001

# C=C[C@@H](C)C[C@@H](C=C)c1cccs1

atom x y z Fx Fy Fz
C1 -0.560 2.470 2.130 -3.747 -3.005 -4.421
C2 -0.188 2.367 0.855 -0.112 -0.068 -0.037
C3 -0.992 1.708 -0.225 0.023 0.025 -0.002
C4 -1.347 2.721 -1.313 0.023 -0.027 -0.002
C5 -0.223 0.535 -0.837 0.004 0.004 -0.036
C6 0.074 -0.601 0.152 0.001 0.006 0.028
C7 -1.197 -1.255 0.621 -0.027 -0.016 -0.026
C8 -1.606 -1.282 1.888 0.003 -0.011 -0.028
C9 1.014 -1.608 -0.448 -0.007 -0.014 -0.022
C10 2.264 -1.950 -0.013 0.001 0.011 0.026
C11 2.888 -2.943 -0.820 0.023 -0.027 -0.007
C12 2.097 -3.341 -1.857 0.006 0.002 0.012
S13 0.598 -2.510 -1.859 0.000 0.010 0.000
H14 -0.014 2.908 2.773 3.876 3.105 4.551
H15 -1.501 2.058 2.471 -0.041 -0.039 -0.085
H16 0.766 2.789 0.544 -0.004 0.001 0.008
H17 -1.915 1.329 0.222 0.006 -0.001 -0.002
H18 -1.917 3.552 -0.902 -0.014 0.016 0.011
H19 -1.936 2.252 -2.100 -0.005 -0.001 -0.010
H20 -0.441 3.127 -1.768 -0.004 -0.002 -0.002
H21 0.724 0.899 -1.247 -0.009 -0.003 0.009
H22 -0.793 0.134 -1.681 0.003 0.000 0.007
H23 0.581 -0.180 1.024 0.005 0.000 -0.004
H24 -1.801 -1.728 -0.149 0.015 0.013 0.025
H25 -1.023 -0.820 2.673 0.012 0.014 0.018
H26 -2.528 -1.769 2.170 -0.006 -0.002 0.005
H27 2.717 -1.504 0.860 -0.006 -0.006 -0.010
H28 3.873 -3.343 -0.636 -0.022 0.012 -0.006
H29 2.310 -4.075 -2.616 0.004 0.001 -0.004

# C[C@@H](Br)CC[SiH3]

atom x y z Fx Fy Fz
C1 -1.544 -2.045 -0.574 2.525 -1.870 -0.804
C2 -1.132 -0.601 -0.746 0.224 -0.141 -0.068
Br3 -2.679 0.546 -0.357 -0.017 -0.055 0.014
C4 0.035 -0.210 0.144 0.017 0.019 0.033
C5 0.579 1.195 -0.095 -0.011 -0.013 -0.009
Si6 2.033 1.613 1.005 0.005 -0.020 -0.002
H7 -2.391 -2.294 -1.209 0.137 -0.126 -0.074
H8 -0.538 -2.820 -0.894 -3.006 2.291 0.956
H9 -1.818 -2.243 0.462 0.159 -0.120 -0.039
H10 -0.906 -0.377 -1.786 -0.010 -0.002 -0.004
H11 0.824 -0.946 -0.041 -0.012 0.001 -0.007
H12 -0.269 -0.334 1.187 0.001 0.002 -0.001
H13 -0.211 1.931 0.072 -0.006 0.021 0.003
H14 0.887 1.302 -1.139 -0.002 -0.002 -0.003
H15 3.109 0.616 0.817 -0.004 0.009 0.000
H16 2.565 2.951 0.682 -0.001 0.011 0.002
H17 1.621 1.587 2.423 0.000 -0.002 0.002